# Computed bonds broken and formed (isolated molecules, 298.15 K, bond dissociation enthalpies in kcal/mol, ±0.5 kcal/mol)

O=CC(O)C=CO + OO (hydrogen peroxide) -> O=CC(O)C(O)=CO + O (water); broken C-H in O=CC(O)C=CO 114.1, O-O in OO (hydrogen peroxide) 50.1; formed C-O in O=CC(O)C(O)=CO 111.7, H-O in O (water) 118.6; ΔH 164.2 - 230.3 = -66.1 kcal/mol